Computed enthalpies of isomers (isolated molecules, 298.15 K):

**C9H10O2 (±0.9 kJ/mol)**

| isomer | ΔH relative to the lowest isomer listed (kJ/mol) |
| --- | --- |
| C=C[C@@H]1C=C[C@@H](C(=O)O)C=C1 | 0.1 |
| C=C[C@@H]1C=C[C@H](C(=O)O)C=C1 | 0.0 |

**C10H12F2O (±2 kJ/mol)**

| isomer | ΔH relative to the lowest isomer listed (kJ/mol) |
| --- | --- |
| COC[C@H](F)Cc1ccc(F)cc1 | 83.2 |
| FC(F)[C@H]1CC[C@H](c2ccco2)C1 | 61.9 |
| OC[C@H](CF)Cc1ccc(F)cc1 | 50.7 |
| COc1cccc(CCC(F)F)c1 | 42.1 |
| Cc1ccc([C@H](O)CC(F)F)cc1 | 0.0 |

**C9H9NO5S (±3 kJ/mol)**

| isomer | ΔH relative to the lowest isomer listed (kJ/mol) |
| --- | --- |
| CS(=O)(=O)[C@H]1O[C@@H]1c1ccc([N+](=O)[O-])cc1 | 401.9 |
| CS(=O)(=O)C(=O)Cc1ccc([N+](=O)[O-])cc1 | 311.9 |
| O=C(OCS)OCc1ccc([N+](=O)[O-])cc1 | 236.3 |
| CS(=O)(=O)[C@H]1C(=O)NC(=O)[C@@H]1c1ccco1 | 0.0 |

**C15H19NO2 (±1.2 kJ/mol)**

| isomer | ΔH relative to the lowest isomer listed (kJ/mol) |
| --- | --- |
| CC(=O)N[C@H]1C[C@H](Cc2ccccc2)CCC1=O | 11.4 |
| CC(=O)N[C@H]1C[C@@H](Cc2ccccc2)CCC1=O | 0.0 |

**C14H21FN4O3S (±1.4 kJ/mol)**

| isomer | ΔH relative to the lowest isomer listed (kJ/mol) |
| --- | --- |
| O=C(O[C@H]1[C@H](CO)CNCS[C@H]2CCN[C@H](F)[C@H]12)n1cccn1 | 26.7 |
| O=C(O[C@H]1[C@H](CO)CNCS[C@@H]2CCN[C@H](F)[C@@H]12)n1cccn1 | 21.6 |
| O=C(O[C@H]1[C@H](CO)CNCS[C@@H]2CCN[C@@H](F)[C@H]12)n1cccn1 | 0.4 |
| O=C(O[C@H]1[C@H](CO)CNCS[C@H]2CCN[C@H](F)[C@@H]12)n1cccn1 | 0.0 |

**C9H11NO2 (±2 kJ/mol)**

| isomer | ΔH relative to the lowest isomer listed (kJ/mol) |
| --- | --- |
| C=C/C=C(\CC#N)C(=O)CCO | 46.7 |
| N#CCC(=O)CC(=O)C1CCC1 | 28.2 |
| C=C/C=C(\CC=C)C(=O)C(N)=O | 27.8 |
| C=C/C=C(\C(N)=O)C(=O)C(=C)C | 0.0 |

**C17H25NO3S2 (±4 kJ/mol)**

| isomer | ΔH relative to the lowest isomer listed (kJ/mol) |
| --- | --- |
| O=S(=O)(NC1CCOCC1)[C@H]1CCCC[C@H]1Sc1ccccc1 | 46.3 |
| COc1cc(S[C@H]2C[C@@H](SC)CCC[C@]2(C)C(N)=O)ccc1O | 0.0 |

**C4H9NO3S (±0.8 kJ/mol)**

| isomer | ΔH relative to the lowest isomer listed (kJ/mol) |
| --- | --- |
| COC[C@H](N=O)[S@](C)=O | 0.4 |
| COC[C@H](N=O)[S@@](C)=O | 0.0 |